Computed positions (Å) and forces (eV/Å, ±0.009), distorted molecules. Atoms in the order of the SMILES, hydrogens last

## O=C(c1ccc(F)cc1)C1CC1

Energy above the relaxed shape: 7.631 eV

| atom | x (Å) | y (Å) | z (Å) | Fx (eV/Å) | Fy (eV/Å) | Fz (eV/Å) |
| --- | --- | --- | --- | --- | --- | --- |
| O1 | -1.880 | -1.156 | 0.414 | 6.944 | -0.547 | 1.420 |
| C2 | -0.482 | -0.873 | 0.493 | -14.531 | 6.901 | -6.975 |
| C3 | -0.309 | 0.443 | -0.296 | -2.520 | 0.091 | 0.679 |
| C4 | 0.980 | 0.998 | -0.596 | -8.851 | 0.659 | -0.422 |
| C5 | 0.924 | 2.126 | -1.216 | 2.320 | 8.770 | -4.981 |
| C6 | -0.297 | 2.917 | -1.771 | 10.703 | 0.634 | 0.638 |
| F7 | -0.134 | 4.074 | -2.418 | 0.185 | -0.455 | 0.239 |
| C8 | -1.345 | 2.318 | -1.585 | -12.893 | -2.685 | 2.763 |
| C9 | -1.551 | 1.166 | -0.670 | 8.318 | 1.252 | -2.091 |
| C10 | 0.472 | -1.492 | 1.038 | 9.342 | -0.941 | 1.954 |
| C11 | 0.504 | -3.030 | 0.849 | 6.969 | 0.125 | 1.482 |
| C12 | 0.201 | -2.397 | 2.066 | -0.184 | -1.018 | 7.940 |
| H13 | 1.786 | 0.609 | -0.340 | 7.053 | -3.520 | 2.267 |
| H14 | 1.927 | 2.764 | -1.508 | -2.252 | -1.873 | 0.879 |
| H15 | -2.386 | 2.919 | -1.842 | 2.556 | -1.733 | 0.223 |
| H16 | -2.406 | 0.680 | -0.720 | -3.875 | -1.903 | 0.559 |
| H17 | 1.488 | -0.930 | 1.129 | -1.927 | -1.174 | -0.507 |
| H18 | 1.742 | -3.278 | 1.030 | -3.825 | -0.331 | -2.037 |
| H19 | -0.284 | -3.283 | 0.240 | -1.032 | -1.530 | -1.507 |
| H20 | -0.820 | -2.451 | 2.378 | -0.450 | 0.232 | 0.303 |
| H21 | 0.971 | -2.272 | 3.036 | -2.051 | -0.956 | -2.825 |

## C=C(C)/C=C\C=N/c1ccc(C)cc1

Energy above the relaxed shape: 1.026 eV

| atom | x (Å) | y (Å) | z (Å) | Fx (eV/Å) | Fy (eV/Å) | Fz (eV/Å) |
| --- | --- | --- | --- | --- | --- | --- |
| C1 | -2.370 | 1.772 | 2.682 | -0.011 | 0.000 | 0.028 |
| C2 | -1.128 | 2.266 | 2.752 | 0.005 | -0.001 | -0.008 |
| C3 | -0.688 | 3.168 | 3.870 | 0.027 | -0.005 | 0.004 |
| C4 | -0.125 | 2.001 | 1.712 | -0.003 | 0.019 | -0.002 |
| C5 | 0.123 | 0.821 | 1.115 | -0.011 | -0.020 | 0.013 |
| C6 | -0.471 | -0.452 | 1.521 | 0.023 | 0.021 | -0.038 |
| N7 | -0.435 | -1.559 | 0.876 | -0.031 | 0.015 | 0.023 |
| C8 | 0.073 | -1.586 | -0.437 | 0.084 | -0.058 | -0.077 |
| C9 | 1.089 | -2.488 | -0.750 | 0.010 | -0.004 | 0.008 |
| C10 | 1.575 | -2.570 | -2.049 | -0.078 | 0.045 | 0.100 |
| C11 | 1.043 | -1.788 | -3.074 | -0.119 | 0.217 | -0.391 |
| C12 | 1.578 | -1.876 | -4.476 | 0.003 | -0.042 | -0.002 |
| C13 | 0.004 | -0.913 | -2.757 | -1.621 | 2.182 | -2.810 |
| C14 | -0.474 | -0.804 | -1.457 | -0.216 | 0.253 | -0.242 |
| H15 | -3.098 | 1.988 | 3.452 | 0.007 | 0.002 | -0.005 |
| H16 | -2.690 | 1.168 | 1.846 | -0.003 | -0.009 | -0.015 |
| H17 | -1.505 | 3.371 | 4.557 | -0.007 | -0.001 | 0.005 |
| H18 | 0.134 | 2.717 | 4.428 | -0.007 | 0.005 | -0.003 |
| H19 | -0.323 | 4.117 | 3.475 | -0.006 | 0.001 | -0.004 |
| H20 | 0.479 | 2.854 | 1.415 | -0.005 | -0.010 | 0.002 |
| H21 | 0.861 | 0.781 | 0.324 | 0.004 | -0.002 | -0.005 |
| H22 | -0.937 | -0.478 | 2.501 | -0.005 | -0.009 | 0.016 |
| H23 | 1.489 | -3.118 | 0.032 | -0.001 | -0.003 | 0.000 |
| H24 | 2.373 | -3.265 | -2.273 | 0.000 | 0.003 | -0.022 |
| H25 | 2.132 | -2.800 | -4.626 | 0.012 | -0.003 | 0.005 |
| H26 | 0.771 | -1.841 | -5.207 | -0.006 | 0.011 | 0.029 |
| H27 | 2.251 | -1.045 | -4.689 | 0.004 | 0.015 | 0.004 |
| H28 | -0.574 | -0.128 | -3.771 | 1.940 | -2.620 | 3.373 |
| H29 | -1.289 | -0.131 | -1.228 | 0.013 | -0.007 | 0.016 |